# Bond dissociation enthalpy by substituent (computed, isolated molecules, 298.15 K, from a machine-learned potential, ±0.6 kcal/mol)

| substituent | molecule | product | bond dissociation enthalpy (kcal/mol) |
| --- | --- | --- | --- |
| H | CN(C)c1ccncc1 | CN(C)c1[c]cncc1 + [H] | 112.0 |
| ethyl | CCc1cc(N(C)C)ccn1 | CCc1cc(N(C)C)[c]cn1 + [H] | 112.3 |
| methoxycarbonyl | COC(=O)c1cc(N(C)C)ccn1 | COC(=O)c1cc(N(C)C)[c]cn1 + [H] | 112.3 |
| aminomethyl | CN(C)c1ccnc(CN)c1 | CN(C)c1[c]cnc(CN)c1 + [H] | 112.5 |
| carbamoyl | CN(C)c1ccnc(C(N)=O)c1 | CN(C)c1[c]cnc(C(N)=O)c1 + [H] | 112.7 |
| trifluoromethyl | CN(C)c1ccnc(C(F)(F)F)c1 | CN(C)c1[c]cnc(C(F)(F)F)c1 + [H] | 112.7 |
| methylthio | CSc1cc(N(C)C)ccn1 | CSc1cc(N(C)C)[c]cn1 + [H] | 112.7 |
| methylsulfonyl | CN(C)c1ccnc(S(C)(=O)=O)c1 | CN(C)c1[c]cnc(S(C)(=O)=O)c1 + [H] | 112.8 |
| carboxy | CN(C)c1ccnc(C(=O)O)c1 | CN(C)c1[c]cnc(C(=O)O)c1 + [H] | 113.0 |
| acetamido | CC(=O)Nc1cc(N(C)C)ccn1 | CC(=O)Nc1cc(N(C)C)[c]cn1 + [H] | 113.1 |
| methoxy | COc1cc(N(C)C)ccn1 | COc1cc(N(C)C)[c]cn1 + [H] | 113.1 |
| dimethylamino | CN(C)c1ccnc(N(C)C)c1 | CN(C)c1[c]cnc(N(C)C)c1 + [H] | 113.2 |